Computed vibrations (isolated molecules, harmonic)

NC(=O)c1cnc(C(=O)NC(=O)O)cn1, C7H6N4O4:

Vibrational wavenumbers, cm⁻¹: 40, 56, 81, 91, 111, 136, 202, 244, 261, 321, 322, 402, 404, 452, 469, 508, 540, 624, 628, 651, 671, 709, 729, 759, 782, 817, 826, 844, 928, 953, 966, 986, 1047, 1099, 1152, 1180, 1219, 1257, 1281, 1301, 1352, 1420, 1490, 1504, 1541, 1579, 1608, 1632, 1733, 1772, 1873, 3217, 3222, 3416, 3583, 3600, 3744
Zero-point energy: 384.8 kJ/mol
Entropy at 298.15 K (vibrations below 60 cm^-1 counted as 60): 475.3 J/(mol K)
Rotational constants (GHz): 2.068, 0.251, 0.224

O=C[C@@H](CO)CS, C4H8O2S:

Vibrational wavenumbers, cm⁻¹: 81, 133, 146, 203, 224, 302, 322, 386, 524, 556, 651, 757, 792, 820, 925, 939, 1003, 1050, 1091, 1137, 1204, 1231, 1283, 1329, 1376, 1406, 1419, 1437, 1478, 1509, 1769, 2705, 2948, 2991, 3038, 3061, 3099, 3112, 3795
Zero-point energy: 312.4 kJ/mol
Entropy at 298.15 K (vibrations below 60 cm^-1 counted as 60): 371.2 J/(mol K)
Rotational constants (GHz): 2.774, 1.653, 1.460

COC(=O)[C@@H]1C[C@H](C2CC2)CO1, C9H14O3:

Vibrational wavenumbers, cm⁻¹: 22, 34, 66, 124, 146, 160, 170, 221, 252, 308, 337, 369, 421, 442, 572, 708, 715, 769, 785, 833, 856, 870, 917, 933, 956, 962, 998, 1014, 1048, 1051, 1076, 1086, 1115, 1138, 1159, 1178, 1186, 1203, 1213, 1222, 1224, 1242, 1266, 1289, 1302, 1331, 1341, 1381, 1404, 1448, 1474, 1479, 1496, 1499, 1509, 1519, 1524, 1808, 3019, 3037, 3058, 3066, 3097, 3125, 3131, 3142, 3146, 3148, 3150, 3180, 3229, 3242
Zero-point energy: 585.8 kJ/mol
Entropy at 298.15 K (vibrations below 60 cm^-1 counted as 60): 456.2 J/(mol K)
Rotational constants (GHz): 2.233, 0.453, 0.424

C1CC[C@@H]2[C@@H](CC[C@H]3CNC[C@@H]32)CSC1, C13H23NS:

Vibrational wavenumbers, cm⁻¹: 66, 98, 105, 120, 154, 180, 215, 230, 271, 278, 296, 328, 357, 370, 392, 436, 476, 491, 534, 573, 585, 650, 673, 738, 761, 773, 803, 809, 837, 867, 903, 910, 919, 941, 967, 984, 987, 999, 1034, 1039, 1069, 1082, 1094, 1106, 1120, 1124, 1129, 1148, 1162, 1172, 1193, 1197, 1214, 1230, 1242, 1256, 1269, 1274, 1289, 1293, 1312, 1316, 1323, 1331, 1341, 1349, 1364, 1376, 1377, 1387, 1392, 1399, 1404, 1412, 1435, 1444, 1460, 1463, 1490, 1491, 1498, 1501, 1509, 1526, 1533, 2977, 2980, 3002, 3010, 3013, 3019, 3021, 3026, 3035, 3037, 3044, 3047, 3053, 3059, 3062, 3069, 3070, 3075, 3079, 3085, 3092, 3098, 3579
Zero-point energy: 913.9 kJ/mol
Entropy at 298.15 K (vibrations below 60 cm^-1 counted as 60): 481.4 J/(mol K)
Rotational constants (GHz): 0.954, 0.374, 0.298